# Calculated geometry of CO[C@H]1CCC[C@@H]2CCNC[C@H]21, C10H19NO (gas phase, Å, at the energy minimum)

Rotational constants (GHz): 1.427, 0.759, 0.570

31
C10H19NO
O 0.7169 -1.7941 -0.4115
H 1.2702 0.7180 -0.3688
H -1.8995 -0.5817 -1.8844
H 1.7353 -3.4407 -0.9731
H -0.1907 -0.2629 -2.2246
H 0.8373 3.1302 -0.2304
H 1.1387 -0.3046 3.2405
H -1.0638 -1.0017 2.3239
C 0.9764 -0.3240 2.1621
H 0.0974 -2.3055 2.1848
H -0.2413 1.4505 2.1668
C -0.4131 -1.3318 0.3198
H 1.4612 1.7650 1.8654
C 0.3662 1.0599 0.1480
N -1.4563 1.4480 -2.0532
C 0.6456 1.0722 1.6461
H 0.0083 -3.7215 -0.6639
C -0.1408 -1.3047 1.8217
H -0.6598 3.3635 -2.2197
C -0.3520 2.3815 -1.8608
C 0.9013 -3.1868 -0.3249
H -1.7395 1.4544 -3.0237
C 0.0037 2.4413 -0.3847
H 1.9054 -0.6678 1.7023
H -1.6533 0.3876 0.3511
H -1.2581 -2.0028 0.1099
H -0.8553 2.8296 0.1695
C -0.7505 0.0660 -0.1815
H 0.5420 2.0806 -2.4293
H 1.1367 -3.5110 0.6918
C -1.0686 0.0932 -1.6689